Computed electron affinities of radicals (gas phase, 298.15 K, from a machine-learned potential, ±2 kJ/mol):

radical: anion, electron affinity (kJ/mol)
- C1CCC2CC2C[N]C1: C1CCC2CC2C[N-]C1, 77.8